Conformers of FC(F)(F)c1ccc(CSCc2ccco2)cc1 (computed, isolated molecules, atoms numbered as in the SMILES, hydrogens last, ±0.4 kJ/mol)

conformer	shape	ΔE (kJ/mol)
1	F1-C2-C5-C6 157°; C7-C8-C9-S10 51°; C8-C9-S10-C11 60°; C9-S10-C11-C12 60°; S10-C11-C12-C13 -113°	0.00
2	F1-C2-C5-C6 99°; C7-C8-C9-S10 52°; C8-C9-S10-C11 61°; C9-S10-C11-C12 60°; S10-C11-C12-C13 -114°	0.17
3	F1-C2-C5-C6 -87°; C7-C8-C9-S10 -108°; C8-C9-S10-C11 53°; C9-S10-C11-C12 58°; S10-C11-C12-C13 29°	0.73
4	F1-C2-C5-C6 -150°; C7-C8-C9-S10 109°; C8-C9-S10-C11 -69°; C9-S10-C11-C12 -65°; S10-C11-C12-C13 -74°	3.12
5	F1-C2-C5-C6 30°; C7-C8-C9-S10 69°; C8-C9-S10-C11 68°; C9-S10-C11-C12 65°; S10-C11-C12-C13 72°	3.26